Calculated forces (±0.2 kcal/mol/Å), one bond to hydrogen stretched or pressed. Atoms in the order of the SMILES, hydrogens last

molecule,bond,relaxed length (Å),length (Å),"force on H, away from its neighbour (kcal/mol/Å)",energy above the relaxed shape (kcal/mol)
Nc1ccc(-c2cccc(CCO)c2)cc1,N1–H18,1.006,0.885,190.1,10.1